## Geometry (calculated, isolated molecules, Å, at the energy minimum)

43
C15H26N2
N -0.961 0.583 -0.832
C -1.370 -0.538 -2.959
H 1.194 -0.099 -1.474
H -1.161 -1.486 -1.030
H 3.196 -0.481 2.648
C 1.619 0.026 1.081
H -2.616 1.863 -1.230
C 2.546 -0.743 0.183
H 1.121 1.971 -0.057
H -0.675 1.578 0.944
H -3.104 0.861 0.694
H 1.077 -2.236 3.428
C -1.589 -0.577 -1.452
H -0.299 1.964 -2.964
C 2.144 0.155 -1.018
H 2.902 0.364 -1.773
H 3.532 -0.330 0.431
C 2.250 -0.850 2.255
H 1.437 -0.740 4.275
N -1.301 1.938 -2.807
H 3.402 -2.564 1.234
H -0.306 -0.655 -3.173
H -2.607 -0.774 1.131
H -0.048 -1.372 0.754
H -2.948 0.850 -3.424
H -2.674 -0.603 -1.254
H -1.071 2.656 -0.871
C -1.526 1.808 -1.384
C -0.954 0.566 0.635
C -1.860 0.792 -3.519
H -1.623 0.886 -4.579
C 1.189 -1.158 3.300
H -0.980 -1.094 2.989
C 2.502 -1.959 1.143
C -2.345 0.281 1.220
H -2.397 0.550 2.272
H -0.204 0.476 3.151
H 1.634 -2.607 1.044
C 0.110 -0.388 1.207
H 2.839 1.746 0.364
H -1.898 -1.370 -3.430
C 1.907 1.239 0.115
C -0.085 -0.529 2.733
SMILES: C[C@@H]([C@@H]1CC[C@H]2C[C@H]3CC[C@@]321)N1CCCNC1